A relaxed molecule, computed positions (pm). Atoms in the order of the SMILES, hydrogens last

23
C7H11NO4
C -205.4 -229.4 -44.8
O -149.6 -162.5 69.1
C -134.2 -31.0 54.2
O -171.9 31.2 -42.3
C -59.4 30.1 169.5
C 90.2 39.1 138.1
C 120.0 113.0 8.6
C 105.9 25.1 -114.6
C 86.0 97.5 -244.5
O 111.2 -95.7 -107.2
N 148.6 121.0 248.7
O 229.4 61.1 315.2
H -140.5 -214.9 -130.8
H -210.0 -334.0 -17.4
H -304.5 -190.7 -66.5
H -98.0 130.7 185.3
H -74.2 -29.3 259.6
H 137.2 -59.2 138.3
H 223.8 148.1 9.3
H 57.0 201.4 -2.1
H 97.6 28.9 -327.8
H -15.1 138.6 -244.4
H 155.7 180.8 -253.6

Bonds of each atom but hydrogen, with their lengths:
C1: O2 143.4, H13 108.7, H14 108.2, H15 108.6
O2: C1 143.4, C3 133.2
C3: O2 133.2, O4 120.8, C5 150.4
O4: C3 120.8
C5: C3 150.4, C6 153.1, H16 108.9, H17 108.9
C6: C5 153.1, C7 152.1, N11 149.5, H18 109.0
C7: C6 152.1, C8 152.0, H19 109.6, H20 109.1
C8: C7 152.0, C9 150.0, O10 121.1
C9: C8 150.0, H21 108.5, H22 109.1, H23 109.0
O10: C8 121.1
N11: C6 149.5, O12 120.6
O12: N11 120.6

Double bonds: C3=O4, C8=O10, N11=O12

SMILES: COC(=O)C[C@@H](CC(C)=O)N=O